## Calculated conformers (gas phase, atoms numbered as in the SMILES, hydrogens last, machine-learned potential, ±0.004 eV)

### Cc1ccc([C@H](C=O)/C=C/C(N)=O)cc1

conformer: shape | ΔE (eV)
1: C4-C5-C6-C7 -132°; C5-C6-C7-O8 -122°; C5-C6-C9-C10 -5°; C9-C10-C11-N12 -174°; C10-C11-N12-H25 172° | 0.000
2: C4-C5-C6-C7 -57°; C5-C6-C7-O8 111°; C5-C6-C9-C10 -122°; C9-C10-C11-N12 176°; C10-C11-N12-H25 -10° | 0.009
3: C4-C5-C6-C7 53°; C5-C6-C7-O8 -124°; C5-C6-C9-C10 -13°; C9-C10-C11-N12 -26°; C10-C11-N12-H25 -173° | 0.010
4: C4-C5-C6-C7 51°; C5-C6-C7-O8 -118°; C5-C6-C9-C10 -115°; C9-C10-C11-N12 24°; C10-C11-N12-H25 173° | 0.025
5: C4-C5-C6-C7 57°; C5-C6-C7-O8 -118°; C5-C6-C9-C10 -116°; C9-C10-C11-N12 177°; C10-C11-N12-H25 -12° | 0.028

### N#Cc1ccc(CC(=S)S)cc1

1: C5-C6-C7-C8 102°; C6-C7-C8-S9 94°; C7-C8-S10-H17 176° | 0.000
2: C5-C6-C7-C8 -121°; C6-C7-C8-S9 -116°; C7-C8-S10-H17 -3° | 0.033

### N[C@]1(C=O)[C@H](S)OC[C@H]2CCCC[C@H]21

1: H15-N1-C2-C3 -177°; N1-C2-C3-O4 -143°; C2-C5-S6-H19 -88°; N1 on C2 axial; C3 on C2 equatorial; S6 on C5 equatorial; C10 on C9 equatorial; C13 on C14 axial; C8 on C9 axial; C2 on C14 equatorial | 0.000
2: H15-N1-C2-C3 -180°; N1-C2-C3-O4 -148°; C2-C5-S6-H19 -171°; N1 on C2 axial; C3 on C2 equatorial; S6 on C5 equatorial; C10 on C9 equatorial; C13 on C14 axial; C8 on C9 axial; C2 on C14 equatorial | 0.050
3: H15-N1-C2-C3 -147°; N1-C2-C3-O4 18°; C2-C5-S6-H19 63°; N1 on C2 equatorial; C3 on C2 axial; S6 on C5 axial; C10 on C9 axial; C13 on C14 equatorial; C8 on C9 equatorial; C2 on C14 axial | 0.056
4: H15-N1-C2-C3 90°; N1-C2-C3-O4 18°; C2-C5-S6-H19 49°; N1 on C2 axial; C3 on C2 equatorial; S6 on C5 equatorial; C10 on C9 equatorial; C13 on C14 axial; C8 on C9 axial; C2 on C14 equatorial | 0.090
5: H15-N1-C2-C3 80°; N1-C2-C3-O4 14°; C2-C5-S6-H19 -9°; N1 on C2 equatorial; C3 on C2 axial; S6 on C5 axial; C10 on C9 axial; C13 on C14 equatorial; C8 on C9 equatorial; C2 on C14 axial | 0.092

### N[C@]1(C=O)[C@H](S)OC[C@@H]2CCCC[C@H]21

1: H15-N1-C2-C3 21°; N1-C2-C3-O4 -11°; C2-C5-S6-H19 154°; N1 on C2 equatorial; C3 on C2 axial; S6 on C5 axial; C10 on C9 equatorial; C13 on C14 equatorial; C8 on C9 equatorial; C2 on C14 equatorial; hydrogen bond N1-H···O4 2.14 Å | 0.000
2: H15-N1-C2-C3 -147°; N1-C2-C3-O4 19°; C2-C5-S6-H19 65°; N1 on C2 equatorial; C3 on C2 axial; S6 on C5 axial; C10 on C9 equatorial; C13 on C14 equatorial; C8 on C9 equatorial; C2 on C14 equatorial | 0.012
3: H15-N1-C2-C3 21°; N1-C2-C3-O4 -11°; C2-C5-S6-H19 -49°; N1 on C2 equatorial; C3 on C2 axial; S6 on C5 axial; C10 on C9 equatorial; C13 on C14 equatorial; C8 on C9 equatorial; C2 on C14 equatorial; hydrogen bond N1-H···O4 2.14 Å | 0.014
4: H15-N1-C2-C3 -44°; N1-C2-C3-O4 15°; C2-C5-S6-H19 11°; N1 on C2 equatorial; C3 on C2 axial; S6 on C5 axial; C10 on C9 equatorial; C13 on C14 equatorial; C8 on C9 equatorial; C2 on C14 equatorial | 0.031

### C=C[C@]1(CCO)CN[C@H]2[C@H](C1)[C@H](NO)CC[C@@H]2S

1: C1-C2-C3-C4 122°; C2-C3-C4-C5 -40°; C3-C4-C5-O6 -54°; C4-C5-O6-H26 80°; C10-C12-N13-O14 167°; C2 on C3 axial; C4 on C3 equatorial; C17 on C9 equatorial; C12 on C10 equatorial; N8 on C9 equatorial; C11 on C10 equatorial; N13 on C12 axial; S18 on C17 equatorial | 0.000
2: C1-C2-C3-C4 -51°; C2-C3-C4-C5 -62°; C3-C4-C5-O6 174°; C4-C5-O6-H26 179°; C10-C12-N13-O14 168°; C2 on C3 axial; C4 on C3 equatorial; C17 on C9 equatorial; C12 on C10 equatorial; N8 on C9 equatorial; C11 on C10 equatorial; N13 on C12 axial; S18 on C17 equatorial | 0.006
3: C1-C2-C3-C4 102°; C2-C3-C4-C5 76°; C3-C4-C5-O6 -62°; C4-C5-O6-H26 -176°; C10-C12-N13-O14 180°; C2 on C3 axial; C4 on C3 equatorial; C17 on C9 equatorial; C12 on C10 equatorial; N8 on C9 equatorial; C11 on C10 equatorial; N13 on C12 axial; S18 on C17 equatorial | 0.019
4: C1-C2-C3-C4 114°; C2-C3-C4-C5 56°; C3-C4-C5-O6 174°; C4-C5-O6-H26 177°; C10-C12-N13-O14 167°; C2 on C3 axial; C4 on C3 equatorial; C17 on C9 equatorial; C12 on C10 equatorial; N8 on C9 equatorial; C11 on C10 equatorial; N13 on C12 axial; S18 on C17 equatorial | 0.040
5: C1-C2-C3-C4 -94°; C2-C3-C4-C5 -68°; C3-C4-C5-O6 58°; C4-C5-O6-H26 49°; C10-C12-N13-O14 92°; C2 on C3 axial; C4 on C3 equatorial; C17 on C9 equatorial; C12 on C10 equatorial; N8 on C9 equatorial; C11 on C10 equatorial; N13 on C12 axial; S18 on C17 equatorial | 0.056

### C=C[C@]1(CCO)CN[C@H]2[C@H](C1)[C@@H](NO)CC[C@H]2S

1: C1-C2-C3-C4 -112°; C2-C3-C4-C5 62°; C3-C4-C5-O6 -76°; C4-C5-O6-H26 60°; C10-C12-N13-O14 47°; C2 on C3 axial; C4 on C3 equatorial; C17 on C9 equatorial; C12 on C10 equatorial; N8 on C9 equatorial; C11 on C10 equatorial; N13 on C12 equatorial; S18 on C17 axial | 0.000
2: C1-C2-C3-C4 107°; C2-C3-C4-C5 -63°; C3-C4-C5-O6 -73°; C4-C5-O6-H26 -64°; C10-C12-N13-O14 71°; C2 on C3 axial; C4 on C3 equatorial; C17 on C9 equatorial; C12 on C10 equatorial; N8 on C9 equatorial; C11 on C10 equatorial; N13 on C12 equatorial; S18 on C17 axial | 0.076
3: C1-C2-C3-C4 -114°; C2-C3-C4-C5 65°; C3-C4-C5-O6 -175°; C4-C5-O6-H26 -64°; C10-C12-N13-O14 -74°; C2 on C3 axial; C4 on C3 equatorial; C17 on C9 equatorial; C12 on C10 equatorial; N8 on C9 equatorial; C11 on C10 equatorial; N13 on C12 equatorial; S18 on C17 axial | 0.116
4: C1-C2-C3-C4 12°; C2-C3-C4-C5 69°; C3-C4-C5-O6 -172°; C4-C5-O6-H26 -61°; C10-C12-N13-O14 49°; C2 on C3 axial; C4 on C3 equatorial; C17 on C9 equatorial; C12 on C10 equatorial; N8 on C9 equatorial; C11 on C10 equatorial; N13 on C12 equatorial; S18 on C17 axial | 0.130
5: C1-C2-C3-C4 -28°; C2-C3-C4-C5 -63°; C3-C4-C5-O6 176°; C4-C5-O6-H26 -179°; C10-C12-N13-O14 -75°; C2 on C3 axial; C4 on C3 equatorial; C17 on C9 equatorial; C12 on C10 equatorial; N8 on C9 equatorial; C11 on C10 equatorial; N13 on C12 equatorial; S18 on C17 axial | 0.155